## Conformers, calculated (gas phase, atoms numbered as in the SMILES, hydrogens last, from a machine-learned potential, ±0.4 kJ/mol)

### CC(=O)NC/C=C/CS

conformer: shape | relative energy (kJ/mol)
- 1: C1-C2-N4-C5 178°; C2-N4-C5-C6 -107°; N4-C5-C6-C7 -120°; C6-C7-C8-S9 -119°; C7-C8-S9-H20 60° | 0.00
- 2: C1-C2-N4-C5 173°; C2-N4-C5-C6 -90°; N4-C5-C6-C7 -119°; C6-C7-C8-S9 -113°; C7-C8-S9-H20 -163° | 3.84
- 3: C1-C2-N4-C5 177°; C2-N4-C5-C6 -107°; N4-C5-C6-C7 -119°; C6-C7-C8-S9 -113°; C7-C8-S9-H20 -165° | 3.92
- 4: C1-C2-N4-C5 -174°; C2-N4-C5-C6 90°; N4-C5-C6-C7 120°; C6-C7-C8-S9 -115°; C7-C8-S9-H20 -69° | 5.00
- 5: C1-C2-N4-C5 -179°; C2-N4-C5-C6 126°; N4-C5-C6-C7 119°; C6-C7-C8-S9 1°; C7-C8-S9-H20 -65° | 5.01

### CC(=O)OC/C=C/CBr

- 1: C1-C2-O4-C5 -179°; C2-O4-C5-C6 78°; O4-C5-C6-C7 114°; C6-C7-C8-Br9 -116° | 0.00
- 2: C1-C2-O4-C5 -177°; C2-O4-C5-C6 84°; O4-C5-C6-C7 -117°; C6-C7-C8-Br9 113° | 0.51
- 3: C1-C2-O4-C5 179°; C2-O4-C5-C6 -179°; O4-C5-C6-C7 0°; C6-C7-C8-Br9 -116° | 1.18
- 4: C1-C2-O4-C5 -180°; C2-O4-C5-C6 180°; O4-C5-C6-C7 -124°; C6-C7-C8-Br9 -116° | 1.50
- 5: C1-C2-O4-C5 -180°; C2-O4-C5-C6 179°; O4-C5-C6-C7 -1°; C6-C7-C8-Br9 0° | 5.40

### CC(=O)OC/C=C\CBr

- 1: C1-C2-O4-C5 -175°; C2-O4-C5-C6 83°; O4-C5-C6-C7 -117°; C6-C7-C8-Br9 -100° | 0.00
- 2: C1-C2-O4-C5 -176°; C2-O4-C5-C6 71°; O4-C5-C6-C7 55°; C6-C7-C8-Br9 -109° | 3.51
- 3: C1-C2-O4-C5 -174°; C2-O4-C5-C6 90°; O4-C5-C6-C7 -110°; C6-C7-C8-Br9 126° | 3.95
- 4: C1-C2-O4-C5 179°; C2-O4-C5-C6 179°; O4-C5-C6-C7 132°; C6-C7-C8-Br9 -114° | 6.93
- 5: C1-C2-O4-C5 -180°; C2-O4-C5-C6 -178°; O4-C5-C6-C7 -122°; C6-C7-C8-Br9 -112° | 7.03

### CC(=O)OC/C=C\CC(C)(C)C

- 1: C1-C2-O4-C5 -176°; C2-O4-C5-C6 85°; O4-C5-C6-C7 -120°; C6-C7-C8-C9 -102°; C7-C8-C9-C10 -175° | 0.00
- 2: C1-C2-O4-C5 180°; C2-O4-C5-C6 -177°; O4-C5-C6-C7 119°; C6-C7-C8-C9 -100°; C7-C8-C9-C10 -173° | 1.80
- 3: C1-C2-O4-C5 180°; C2-O4-C5-C6 -174°; O4-C5-C6-C7 119°; C6-C7-C8-C9 -100°; C7-C8-C9-C10 67° | 1.82
- 4: C1-C2-O4-C5 -180°; C2-O4-C5-C6 -178°; O4-C5-C6-C7 -131°; C6-C7-C8-C9 -99°; C7-C8-C9-C10 -56° | 2.20
- 5: C1-C2-O4-C5 178°; C2-O4-C5-C6 -79°; O4-C5-C6-C7 -111°; C6-C7-C8-C9 104°; C7-C8-C9-C10 -66° | 2.37